Electron affinities of radicals (computed, gas phase, 298.15 K, ±2 kJ/mol)

radical	anion	electron affinity (kJ/mol)
O=C([CH]OC(F)(F)F)Oc1ccccc1	O=C([CH-]OC(F)(F)F)Oc1ccccc1	241.1
O=C([CH]OC(F)(F)F)c1ccccc1	O=C([CH-]OC(F)(F)F)c1ccccc1	233.1
O=C([CH]Oc1ccccc1)C(F)(F)F	O=C([CH-]Oc1ccccc1)C(F)(F)F	250.1
O=C([CH]Oc1ccccc1)c1ccccc1	O=C([CH-]Oc1ccccc1)c1ccccc1	203.3
O=C(C[N+](=O)[O-])[C](F)F	O=C(C[N+](=O)[O-])[C-](F)F	239.8